## Electron affinities of radicals (computed, isolated molecules, 298.15 K, ±0.5 kcal/mol)

radical        anion           electron affinity (kcal/mol)
CSCCCC[CH]C=O  CSCCCC[CH-]C=O  43.4
CSCCCCCC[O]    CSCCCCCC[O-]    52.0